# Reaction thermochemistry, computed (isolated molecules, 298.15 K, machine-learned potential, ±3 kJ/mol)

reaction: reaction enthalpy (kJ/mol) | Gibbs energy of reaction (kJ/mol)
- OC1CC(Cl)(C(F)(F)F)CO1 + Cl → OC1CC(C(F)(F)F)CO1 + ClCl: 104 | 100
- OC1OCC(C(F)(F)F)C1Cl + Cl → OC1CC(C(F)(F)F)CO1 + ClCl: 108 | 105
- O=C1CC(C(F)(F)F)CO1 + [H][H] → OC1CC(C(F)(F)F)CO1: -25 | 12
- CC1COC(O)C1 + FC(F)F → OC1CC(C(F)(F)F)CO1 + C: -37 | -29